Computed enthalpies of isomers (isolated molecules, 298.15 K)

C17H17N (±0.3 kcal/mol):

isomer: relative enthalpy (kcal/mol)
C(=C(\Cc1ccccc1)C1CC1)/c1ccncc1: 0.0
C(=C(/Cc1ccccc1)C1CC1)/c1ccncc1: 0.0

C2H3F3N2O (±0.4 kcal/mol):

NC(=O)NC(F)(F)F: 0.0
N/N=C\OC(F)(F)F: 48.4

C6H7NO2 (±0.19 kcal/mol):

COC(=O)/C=C/CC#N: 0.0
COC(=O)/C=C\CC#N: 1.4

C7H12N2O2 (±0.5 kcal/mol):

C=C[C@H]1CN(C(N)=O)CCO1: 25.2
O=CCC(=O)N1CCCNC1: 23.4
NC(=O)[C@H]1CCC(=O)[C@H](N)C1: 0.0
CC(=O)NN1CCCCC1=O: 14.9
N#CCCC(=O)NCCCO: 12.4
C=C(C)C[C@H](N=O)NC(C)=O: 67.0

C8H11NO3 (±0.5 kcal/mol):

N#C[C@H]1CCC[C@H](C(=O)OO)C1: 52.3
NCCOC(=O)Cc1ccco1: 19.3
C=C(C)[C@H]1NC(=O)[C@@H]1OC(C)=O: 18.4
CC(=O)CC(=O)/C=C/CC(N)=O: 4.9
CN(Cc1ccco1)C(=O)CO: 22.1
CC(=O)[C@H]1C=CCC[C@@H]1[N+](=O)[O-]: 71.9
C=C[C@H]1C(=O)NC(=O)[C@@H]1CCO: 0.0
C=C/C=C(\CN)C(=O)CC(=O)O: 20.7

C8H15BNO3PS (±0.2 kcal/mol):

CP(C)[C@H]1C[C@H](B(O)O)OSC[C@@H]1C#N: 1.4
CP(C)[C@H]1C[C@H](B(O)O)OSC[C@H]1C#N: 1.7
CP(C)[C@H]1C[C@@H](B(O)O)OSC[C@@H]1C#N: 0.7
CP(C)[C@H]1C[C@@H](B(O)O)OSC[C@H]1C#N: 0.0

C12H10N2O2 (±0.3 kcal/mol):

N#Cc1ccc(/C=C/[C@H]2C[C@H]2[N+](=O)[O-])cc1: 1.9
N#Cc1ccc(/C=C\[C@H]2C[C@H]2[N+](=O)[O-])cc1: 2.0
N#Cc1ccc(/C=C\[C@H]2C[C@@H]2[N+](=O)[O-])cc1: 1.2
N#Cc1ccc(/C=C/[C@H]2C[C@@H]2[N+](=O)[O-])cc1: 0.0

C11H15NOS (±0.6 kcal/mol):

CC(=O)N[C@H]1CC[C@@H](c2cccs2)C1: 5.0
CC(=O)NCSCCc1ccccc1: 3.7
CSC[C@H](CC=O)c1ccc(N)cc1: 19.2
CC(C)c1cccc(NC(=O)CS)c1: 0.0
CSCCc1cccc(NC(C)=O)c1: 2.4